Relaxed molecules, computed positions (bohr). Atoms in no particular order

Positions:
H1 -3.506 -3.821 4.460
O2 -7.138 -0.464 1.190
H3 -3.683 2.127 4.677
H4 -0.525 -2.969 -2.549
C5 4.924 -2.330 -2.585
C6 -2.935 0.944 3.157
H7 -1.183 0.093 3.819
O8 -1.117 -1.370 -1.935
H9 5.945 0.287 0.531
O10 -4.249 3.935 0.113
H11 2.903 0.838 -4.434
H12 -6.999 1.244 0.568
C13 -2.531 2.632 0.913
H14 7.217 1.196 -2.532
H15 1.540 -0.924 0.896
O16 -4.999 -3.495 3.500
H17 4.478 -3.824 -1.264
B18 -5.083 -1.099 2.557
C19 0.972 -0.036 -0.893
H20 5.738 -2.952 -4.345
C21 0.016 2.626 -0.384
H22 -0.183 3.664 -2.150
H23 1.377 3.613 0.814
C24 5.809 0.145 -1.501
C25 3.214 -0.059 -2.623

SMILES: O=C(CB(O)O)C[C@@H](O)C1CC1

---

Positions:
O1 -4.214 0.229 0.331
H2 -4.158 -3.755 -2.867
H3 2.108 2.654 6.064
H4 -4.312 2.588 -3.797
C5 -2.595 1.461 -3.663
C6 5.448 2.476 3.374
H7 5.358 -0.387 0.169
C8 -4.840 -2.721 -4.521
H9 -1.027 -1.831 -5.539
C10 5.446 -0.203 2.214
H11 4.737 0.877 7.141
H12 -5.195 -4.100 -6.009
C13 0.569 -0.480 2.478
H14 7.031 -1.317 2.902
H15 7.257 3.260 3.944
C16 3.053 -0.828 3.758
H17 -6.984 -0.740 -2.360
C18 3.688 1.480 5.479
H19 -0.996 2.616 -4.259
O20 -7.181 -1.548 -3.980
C21 -2.286 0.673 -0.950
H22 3.006 -2.649 4.713
H23 4.478 3.825 2.162
C24 0.215 0.350 0.059
H25 -2.911 -0.663 2.991
H26 1.821 0.761 -1.121
C27 -2.838 -0.849 -5.407
O28 -1.356 -1.004 3.988
H29 -3.314 -0.169 -7.292

SMILES: O=C(/C=C(\O)C1CCC1)CCCO

---

Positions:
C1 -3.381 -2.950 1.920
H2 5.083 -1.073 -2.204
H3 -4.726 -2.391 -4.029
F4 1.964 4.570 2.908
C5 -1.142 -1.373 -2.409
H6 -0.126 4.265 -0.202
O7 3.513 3.086 -0.785
C8 -0.907 -2.064 2.026
C9 1.817 4.728 0.307
H10 4.687 -0.494 2.329
N11 -4.732 -3.065 -0.206
C12 0.280 -1.247 -0.184
C13 -3.603 -2.280 -2.324
H14 0.072 -2.015 3.821
H15 -0.352 -0.779 -4.200
H16 2.317 6.646 -0.232
Si17 3.561 0.026 -0.160
H18 -4.323 -3.592 3.618

SMILES: FCO[SiH2]c1ccncc1